**Enthalpies of isomers, calculated (isolated molecules, 298.15 K, from a machine-learned potential, ±0.9 kJ/mol)**

**C14H17ClN4S**

isomer	ΔH relative to the lowest isomer listed (kJ/mol)
C=C[C@@H]1NCC[C@H]1N(C)Cc1cc(Cl)c2nnsc2c1	0
C=C[C@@H]1NCC[C@@H]1N(C)Cc1cc(Cl)c2nnsc2c1	0

**C9H8OS**

isomer	ΔH relative to the lowest isomer listed (kJ/mol)
O=C/C=C/C=C\c1cccs1	14
O=C/C=C\C=C\c1cccs1	11
O=C/C=C/C=C/c1cccs1	0
O=C/C=C\C=C/c1cccs1	24

**C7H10O4**

isomer	ΔH relative to the lowest isomer listed (kJ/mol)
COC(=O)[C@@H]1CC[C@@H]1C(=O)O	5
COC(=O)[C@@H]1CC[C@H]1C(=O)O	0

**C11H14O**

isomer	ΔH relative to the lowest isomer listed (kJ/mol)
CO[C@@H]1C[C@H]1Cc1ccccc1	0
CO[C@@H]1C[C@@H]1Cc1ccccc1	2